Calculated bond dissociation enthalpies of CS(=O)(=O)c1cccc2cc(CO)[nH]c12 (gas phase, 298.15 K, from a machine-learned potential, ±3 kJ/mol)

bond	radicals formed	bond dissociation enthalpy (kJ/mol)
C-H	CS(=O)(=O)c1cccc2[c]c(CO)[nH]c12 + hydrogen atom ([H])	502
C-H	CS(=O)(=O)c1[c]ccc2cc(CO)[nH]c12 + hydrogen atom ([H])	480
C-H	CS(=O)(=O)c1c[c]cc2cc(CO)[nH]c12 + hydrogen atom ([H])	475
C-H	CS(=O)(=O)c1cc[c]c2cc(CO)[nH]c12 + hydrogen atom ([H])	473
C-C	CS(=O)(=O)c1cccc2c[c][nH]c12 + [CH2]O	450
O-H	CS(=O)(=O)c1cccc2cc(C[O])[nH]c12 + hydrogen atom ([H])	444
C-H	[CH2]S(=O)(=O)c1cccc2cc(CO)[nH]c12 + hydrogen atom ([H])	435
N-H	CS(=O)(=O)c1cccc2c1[N]C(CO)=C2 + hydrogen atom ([H])	409
C-S	C[S](=O)=O + OCc1cc2ccc[c]c2[nH]1	367
C-H	CS(=O)(=O)c1cccc2cc([CH]O)[nH]c12 + hydrogen atom ([H])	344
C-O	[CH2]c1cc2cccc(S(C)(=O)=O)c2[nH]1 + hydroxyl radical ([OH])	330
C-S	methyl radical ([CH3]) + O=[S](=O)c1cccc2cc(CO)[nH]c12	302